# Conformers of O[C@H](C1CCCCC1)[C@H]1CCC[C@@H](CN[C@H]2CCSC2)CC1, computed (gas phase, atoms numbered as in the SMILES, hydrogens last, machine-learned potential, ±0.4 kJ/mol)

conformer: shape | relative energy (kJ/mol)
1: H23-O1-C2-C3 70°; O1-C2-C3-C4 57°; O1-C2-C9-C10 174°; C12-C13-C14-N15 -169°; C13-C14-N15-C16 -180°; C2 on C3 equatorial | 0.0
2: H23-O1-C2-C3 -63°; O1-C2-C3-C4 -175°; O1-C2-C9-C10 -66°; C12-C13-C14-N15 -177°; C13-C14-N15-C16 -108°; C2 on C3 equatorial | 3.2
3: H23-O1-C2-C3 -53°; O1-C2-C3-C4 -177°; O1-C2-C9-C10 76°; C12-C13-C14-N15 -54°; C13-C14-N15-C16 -81°; C2 on C3 equatorial | 10.3
4: H23-O1-C2-C3 -167°; O1-C2-C3-C4 -175°; O1-C2-C9-C10 -61°; C12-C13-C14-N15 179°; C13-C14-N15-C16 179°; C2 on C3 axial | 11.1
5: H23-O1-C2-C3 -166°; O1-C2-C3-C4 62°; O1-C2-C9-C10 172°; C12-C13-C14-N15 64°; C13-C14-N15-C16 -101°; C2 on C3 equatorial | 13.8